# Tautomers, calculated (isolated molecules, 298.15 K, ±3 kJ/mol)

tautomer A               tautomer B               ΔH (A to B) (kJ/mol)  ΔG (A to B) (kJ/mol)
COc1ccc2cc(C(C)=O)oc2c1  C=C(O)c1cc2ccc(OC)cc2o1  48.1                  50.3